Geometry (computed, gas phase, Å, at the energy minimum)

35
C9H12ClN7O4S2
N 2.679 1.870 0.236
N 0.752 1.943 2.394
S -0.258 1.631 1.159
H -3.002 0.161 0.578
H 4.083 1.343 -2.707
C -1.277 -1.973 2.272
H -1.139 -2.809 2.954
H 2.483 -0.990 -2.896
N 0.638 -0.212 -3.046
S 1.161 -1.096 1.097
H -1.022 0.636 -2.922
H 1.584 2.425 2.062
C 1.880 1.028 -0.377
N -2.623 -1.983 1.696
C 3.702 2.122 -0.648
H 4.500 2.801 -0.407
C 0.666 0.406 0.221
C 3.520 1.409 -1.795
H 0.268 2.392 3.159
H -1.094 -1.040 2.794
N -3.199 -0.570 -0.103
C -2.518 -1.788 0.289
N 2.339 0.714 -1.626
C 1.814 -0.215 -2.556
Cl -3.272 -3.142 -0.629
C -3.029 -0.175 -1.375
O -0.464 2.734 0.280
N -2.902 0.155 -2.480
O -1.412 0.990 1.731
H -3.154 -2.811 1.907
H -0.036 0.135 -0.566
O -1.166 -1.711 -0.050
C -0.362 -2.099 1.051
H -0.012 -3.122 0.907
O -0.127 0.842 -2.606
SMILES: N#CN[C@]1(Cl)NC[C@H](S[C@H](c2nccn2/C=N\O)S(N)(=O)=O)O1